Enthalpies of isomers (calculated, gas phase, 298.15 K):

C17H13F (±1.2 kJ/mol)

{"isomer": "C#CC/C=C/c1cccc(-c2ccc(F)cc2)c1", "enthalpy_above_the_lowest_of_these_kj_per_mol": 0}
{"isomer": "C#CC/C=C\\c1cccc(-c2ccc(F)cc2)c1", "enthalpy_above_the_lowest_of_these_kj_per_mol": 5}

C13H18 (±2 kJ/mol)

{"isomer": "Cc1ccc(C2CCCCC2)cc1", "enthalpy_above_the_lowest_of_these_kj_per_mol": 0}
{"isomer": "CC(C)(C)C/C=C/c1ccccc1", "enthalpy_above_the_lowest_of_these_kj_per_mol": 61}
{"isomer": "CCC/C=C/c1cccc(CC)c1", "enthalpy_above_the_lowest_of_these_kj_per_mol": 69}
{"isomer": "CC(C)c1cccc(C2CCC2)c1", "enthalpy_above_the_lowest_of_these_kj_per_mol": 98}
{"isomer": "CC(C)(C)c1ccc(C2CC2)cc1", "enthalpy_above_the_lowest_of_these_kj_per_mol": 101}
{"isomer": "C=CC[C@@H]1C=C[C@H](C2CCC2)C=C1", "enthalpy_above_the_lowest_of_these_kj_per_mol": 260}
{"isomer": "C#CC[C@H](C=C)C[C@H](C=C)C(=C)C", "enthalpy_above_the_lowest_of_these_kj_per_mol": 376}
{"isomer": "C#CC[C@H](C=C)C[C@@H](C=C)C1CC1", "enthalpy_above_the_lowest_of_these_kj_per_mol": 414}

C16H17FN4O3 (±1.4 kJ/mol)

{"isomer": "N#CN1C[C@H](C(=O)OC(=O)[C@H]2CCCc3nccnc3C2)C[C@H]1F", "enthalpy_above_the_lowest_of_these_kj_per_mol": 0}
{"isomer": "N#CN1C[C@H](C(=O)OC(=O)[C@H]2CCCc3nccnc3C2)C[C@@H]1F", "enthalpy_above_the_lowest_of_these_kj_per_mol": 3}
{"isomer": "N#CN1C[C@H](C(=O)OC(=O)[C@@H]2CCCc3nccnc3C2)C[C@H]1F", "enthalpy_above_the_lowest_of_these_kj_per_mol": 5}
{"isomer": "N#CN1C[C@H](C(=O)OC(=O)[C@@H]2CCCc3nccnc3C2)C[C@@H]1F", "enthalpy_above_the_lowest_of_these_kj_per_mol": 10}

C5H10O2S (±1.5 kJ/mol)

{"isomer": "CCCC(=O)SCO", "enthalpy_above_the_lowest_of_these_kj_per_mol": 0}
{"isomer": "CSC(=O)CCCO", "enthalpy_above_the_lowest_of_these_kj_per_mol": 3}
{"isomer": "COCCSC(C)=O", "enthalpy_above_the_lowest_of_these_kj_per_mol": 46}
{"isomer": "COCCC(=O)SC", "enthalpy_above_the_lowest_of_these_kj_per_mol": 49}
{"isomer": "CC(=S)OCCCO", "enthalpy_above_the_lowest_of_these_kj_per_mol": 53}

C6H7BrF2S (±0.8 kJ/mol)

{"isomer": "C=C[C@H](S/C=C\\Br)C(F)F", "enthalpy_above_the_lowest_of_these_kj_per_mol": 0}
{"isomer": "C=C[C@H](S/C=C/Br)C(F)F", "enthalpy_above_the_lowest_of_these_kj_per_mol": 6}

C9H18N2 (±0.9 kJ/mol)

{"isomer": "C1CC[C@H]2CNCC[C@@H]2NC1", "enthalpy_above_the_lowest_of_these_kj_per_mol": 0}
{"isomer": "C1CC[C@H]2CNCC[C@H]2NC1", "enthalpy_above_the_lowest_of_these_kj_per_mol": 3}

C11H16O3 (±3 kJ/mol)

{"isomer": "COC[C@H](O)[C@H](O)c1ccc(C)cc1", "enthalpy_above_the_lowest_of_these_kj_per_mol": 0}
{"isomer": "COC(=O)[C@H]1C[C@@H](C2CC2)CCC1=O", "enthalpy_above_the_lowest_of_these_kj_per_mol": 1}
{"isomer": "C=CCCC(=O)O[C@H](C=C)CC(C)=O", "enthalpy_above_the_lowest_of_these_kj_per_mol": 42}
{"isomer": "C=CC/C=C/CO[C@H](C=C)OC(C)=O", "enthalpy_above_the_lowest_of_these_kj_per_mol": 129}

C5H6O3 (±0.8 kJ/mol)

{"isomer": "O=C1OC[C@H]1[C@@H]1CO1", "enthalpy_above_the_lowest_of_these_kj_per_mol": 0}
{"isomer": "O=C1OC[C@H]1[C@H]1CO1", "enthalpy_above_the_lowest_of_these_kj_per_mol": 3}